Electron affinities of radicals, computed (gas phase, 298.15 K, ±0.02 eV)

radical	anion	electron affinity (eV)
[CH2]C(=O)OCCOC(C)=O	[CH2-]C(=O)OCCOC(C)=O	1.978